# Bond strengths, computed (gas phase, 298.15 K, ±0.02 eV)

## CC1CCNCN1

bond,radicals formed,bond dissociation enthalpy (eV)
C-C,methyl radical ([CH3]) + [CH]1CCNCN1,3.642
C-H,[CH2]C1CCNCN1 + hydrogen atom ([H]),4.427
C-H,C[C]1CCNCN1 + hydrogen atom ([H]),3.958
C-H,CC1[CH]CNCN1 + hydrogen atom ([H]),4.365
C-H,CC1C[CH]NCN1 + hydrogen atom ([H]),4.002
N-H,CC1CC[N]CN1 + hydrogen atom ([H]),4.169
C-H,CC1CCN[CH]N1 + hydrogen atom ([H]),3.937
N-H,CC1CCNC[N]1 + hydrogen atom ([H]),4.164

## CC1CCOC(C)C1

bond,radicals formed,bond dissociation enthalpy (eV)
C-C,methyl radical ([CH3]) + CC1C[CH]CCO1,3.875
C-C,CC1C[CH]OCC1 + methyl radical ([CH3]),3.844
C-H,[CH2]C1CCOC(C)C1 + hydrogen atom ([H]),4.417
C-H,C[C]1CCOC(C)C1 + hydrogen atom ([H]),4.217
C-H,CC1[CH]COC(C)C1 + hydrogen atom ([H]),4.364
C-H,CC1C[CH]OC(C)C1 + hydrogen atom ([H]),4.162
C-H,C[C]1CC(C)CCO1 + hydrogen atom ([H]),4.116
C-H,[CH2]C1CC(C)CCO1 + hydrogen atom ([H]),4.457
C-H,CC1[CH]C(C)OCC1 + hydrogen atom ([H]),4.373

## CC1CCOCN1

bond,radicals formed,bond dissociation enthalpy (eV)
C-C,methyl radical ([CH3]) + [CH]1CCOCN1,3.769
C-H,[CH2]C1CCOCN1 + hydrogen atom ([H]),4.428
C-H,C[C]1CCOCN1 + hydrogen atom ([H]),4.086
C-H,CC1[CH]COCN1 + hydrogen atom ([H]),4.391
C-H,CC1C[CH]OCN1 + hydrogen atom ([H]),4.155
C-H,CC1CCO[CH]N1 + hydrogen atom ([H]),4.101
N-H,CC1CCOC[N]1 + hydrogen atom ([H]),4.293

## CC1CCSC1C(C)c1ccnnc1P(C)C

bond,radicals formed,bond dissociation enthalpy (eV)
C-C,methyl radical ([CH3]) + CC(c1ccnnc1P(C)C)C1[CH]CCS1,3.848
C-C,CC1[CH]SCC1 + C[CH]c1ccnnc1P(C)C,3.009
C-C,CC1CCSC1[CH]c1ccnnc1P(C)C + methyl radical ([CH3]),3.334
C-C,C[CH]C1SCCC1C + CP(C)c1[c]ccnn1,4.293
C-P,CC1CCSC1C(C)c1[c]nncc1 + C[P]C,3.523
C-P,C[P]c1nnccc1C(C)C1SCCC1C + methyl radical ([CH3]),3.091
C-H,[CH2]C1CCSC1C(C)c1ccnnc1P(C)C + hydrogen atom ([H]),4.425
C-H,C[C]1CCSC1C(C)c1ccnnc1P(C)C + hydrogen atom ([H]),4.147
C-H,CC1[CH]CSC1C(C)c1ccnnc1P(C)C + hydrogen atom ([H]),4.334
C-H,CC1C[CH]SC1C(C)c1ccnnc1P(C)C + hydrogen atom ([H]),3.974
C-H,CC1CCS[C]1C(C)c1ccnnc1P(C)C + hydrogen atom ([H]),3.930
C-H,C[C](c1ccnnc1P(C)C)C1SCCC1C + hydrogen atom ([H]),3.977
C-H,[CH2]C(c1ccnnc1P(C)C)C1SCCC1C + hydrogen atom ([H]),4.455
C-H,CC1CCSC1C(C)c1[c]cnnc1P(C)C + hydrogen atom ([H]),4.743
C-H,CC1CCSC1C(C)c1c[c]nnc1P(C)C + hydrogen atom ([H]),4.698
C-H,[CH2]P(C)c1nnccc1C(C)C1SCCC1C + hydrogen atom ([H]),4.294